Geometry (computed, isolated molecules, Å, at the energy minimum):

20
C7H10N2O
C 0.326 -0.117 -0.330
N -0.944 1.358 2.195
C -1.407 1.333 0.808
H 0.067 1.321 2.207
H 1.664 -1.493 -1.337
C -1.011 0.115 0.018
N -1.655 -1.955 -1.060
C 2.570 0.631 -0.315
O 1.217 0.822 0.066
H 2.667 0.594 -1.400
C -1.937 -0.837 -0.379
H 2.973 -0.284 0.120
H 3.111 1.487 0.071
H -2.495 1.410 0.809
H -0.147 -3.047 -1.922
H -1.023 2.226 0.317
H -1.269 0.529 2.677
C 0.652 -1.265 -1.041
C -0.377 -2.143 -1.373
H -2.982 -0.685 -0.130

Structure: COc1ccncc1CN

23
C7H12N2O2
C -0.398 -0.630 0.980
H -2.271 0.435 0.832
H 0.545 -0.544 1.512
H -1.402 2.699 1.163
O 0.565 2.124 1.503
H -0.872 -1.559 1.295
N 0.909 -0.510 -1.165
C -0.711 1.889 0.917
H 1.940 0.693 0.263
N 3.121 -2.147 0.899
H 0.448 2.236 2.448
C 2.112 -0.125 -0.439
O -1.287 -1.062 -1.138
C -1.305 0.553 1.326
C -0.153 -0.722 -0.499
H -2.184 -1.471 -2.887
H -1.491 0.551 2.402
H 2.851 0.209 -1.165
C 2.693 -1.254 0.302
H -0.923 -0.208 -2.994
H -0.543 1.914 -0.159
C -1.197 -1.166 -2.558
H -0.449 -1.904 -2.838

Structure: CO/C(CCCO)=N/CC#N

23
C7H12N2O2
O 0.109 -1.371 0.939
H 0.632 1.593 3.024
C 0.378 1.433 -1.670
H 0.061 -0.622 -2.184
H -0.397 2.352 -0.172
H -1.937 -1.006 -0.759
C 2.050 0.503 1.955
C -0.487 -0.208 0.613
H 0.038 -2.415 -0.863
H -1.252 0.443 -2.667
H 0.483 -3.312 0.599
C -1.354 -0.100 -0.606
H 0.412 -0.162 3.060
C -0.176 -2.553 0.193
N -0.257 0.838 1.307
N 3.126 0.371 1.556
H 0.771 1.749 -2.635
H -2.048 0.715 -0.417
C -0.542 0.232 -1.867
H 1.231 1.152 -1.045
C 0.669 0.687 2.424
H -1.211 -2.859 0.329
O -0.299 2.542 -1.114

Structure: CO/C(CCCO)=N\CC#N

12
C4H5NO2
C 0.885 1.172 -1.512
H 1.330 1.334 0.619
C 1.012 0.663 -0.168
O -1.716 0.662 0.557
O -1.650 -1.479 1.209
H 0.848 -1.069 1.104
H 0.335 1.698 -2.274
C -1.104 -0.365 0.681
C 0.327 -0.598 0.271
H 0.321 -1.326 -0.542
H -2.564 -1.256 1.425
N 1.975 0.563 -1.369

Structure: O=C(O)C[C@@H]1C=N1

29
C8H18OSSi
C 0.442 -2.034 2.361
S 0.646 -2.103 0.567
H 2.633 0.215 -1.271
C 0.484 1.270 -3.523
C -1.332 0.597 -1.147
H -0.709 -1.117 3.896
H -2.228 -2.771 2.792
H 0.332 -3.071 2.680
H -2.150 -1.846 1.292
H -1.408 0.514 -0.062
H 1.374 -1.640 2.763
Si 0.379 1.127 -1.665
C 0.840 2.732 -0.844
C 1.632 -0.198 -1.133
C 1.458 -0.540 0.310
H 0.887 2.606 0.238
H 0.111 3.512 -1.070
H -2.072 1.327 -1.479
H -0.195 2.041 -3.891
H 1.520 -1.084 -1.760
C -0.746 -1.193 2.806
H -1.598 -0.372 -1.572
H -0.622 -0.181 2.419
H 0.215 0.330 -4.007
O 1.789 0.182 1.224
C -2.086 -1.772 2.378
H 1.493 1.536 -3.841
H -2.909 -1.147 2.720
H 1.818 3.079 -1.180

Structure: CCCSC(=O)C[Si](C)(C)C

28
C11H14N2O
H -2.715 -0.283 -2.698
C -0.275 0.170 -0.299
H -1.254 -1.246 -2.438
C -2.581 -0.852 -0.076
C -2.331 1.535 -0.688
H 2.681 1.796 -0.949
C 1.983 1.123 -0.473
C 1.451 -0.544 1.178
H 1.831 -1.888 2.825
H -2.348 1.842 0.358
H -3.356 1.526 -1.061
H -3.589 -0.837 -0.492
C -1.705 0.143 -0.831
C 0.664 1.036 -0.895
H -1.774 2.284 -1.250
C 0.130 -0.638 0.762
C -1.695 -0.257 -2.311
C 2.385 0.316 0.586
H 0.349 1.662 -1.718
C 3.423 -0.697 2.125
H -2.655 -0.599 0.982
N 2.158 -1.193 2.181
H -0.554 -1.315 1.250
H 5.147 -0.696 2.803
H -2.200 -1.870 -0.164
N 3.628 0.197 1.209
H -1.123 0.447 -2.913
O 4.325 -1.160 2.996

Structure: CC(C)(C)c1ccc2nc(O)[nH]c2c1